Computed conformers (gas phase, atoms numbered as in the SMILES, hydrogens last, ±0.1 kcal/mol):

O/N=C\CC(F)F:

{"conformer": "1", "shape": "H8-O1-N2-C3 178°; N2-C3-C4-C5 79°; C3-C4-C5-F6 180°", "delta_e_kcal_per_mol": 0.00}
{"conformer": "2", "shape": "H8-O1-N2-C3 -180°; N2-C3-C4-C5 180°; C3-C4-C5-F6 58°", "delta_e_kcal_per_mol": 0.33}
{"conformer": "3", "shape": "H8-O1-N2-C3 -180°; N2-C3-C4-C5 163°; C3-C4-C5-F6 178°", "delta_e_kcal_per_mol": 0.62}

O/N=C\CC1CC1:

{"conformer": "1", "shape": "H8-O1-N2-C3 -179°; N2-C3-C4-C5 -107°; C3-C4-C5-C6 150°", "delta_e_kcal_per_mol": 0.00}
{"conformer": "2", "shape": "H8-O1-N2-C3 -179°; N2-C3-C4-C5 -99°; C3-C4-C5-C6 -82°", "delta_e_kcal_per_mol": 0.08}
{"conformer": "3", "shape": "H8-O1-N2-C3 -178°; N2-C3-C4-C5 -95°; C3-C4-C5-C6 39°", "delta_e_kcal_per_mol": 0.59}

O/N=C/CC1CCC1:

{"conformer": "1", "shape": "H9-O1-N2-C3 180°; N2-C3-C4-C5 -115°; C3-C4-C5-C6 174°", "delta_e_kcal_per_mol": 0.00}
{"conformer": "2", "shape": "H9-O1-N2-C3 -180°; N2-C3-C4-C5 116°; C3-C4-C5-C6 171°", "delta_e_kcal_per_mol": 0.19}
{"conformer": "3", "shape": "H9-O1-N2-C3 180°; N2-C3-C4-C5 -3°; C3-C4-C5-C6 -70°", "delta_e_kcal_per_mol": 0.38}
{"conformer": "4", "shape": "H9-O1-N2-C3 180°; N2-C3-C4-C5 -115°; C3-C4-C5-C6 75°", "delta_e_kcal_per_mol": 0.52}
{"conformer": "5", "shape": "H9-O1-N2-C3 180°; N2-C3-C4-C5 -111°; C3-C4-C5-C6 55°", "delta_e_kcal_per_mol": 0.84}

O/N=C\CC1CCC1:

{"conformer": "1", "shape": "H9-O1-N2-C3 -178°; N2-C3-C4-C5 -103°; C3-C4-C5-C6 175°", "delta_e_kcal_per_mol": 0.00}
{"conformer": "2", "shape": "H9-O1-N2-C3 178°; N2-C3-C4-C5 83°; C3-C4-C5-C6 172°", "delta_e_kcal_per_mol": 0.02}
{"conformer": "3", "shape": "H9-O1-N2-C3 -178°; N2-C3-C4-C5 -96°; C3-C4-C5-C6 54°", "delta_e_kcal_per_mol": 0.40}
{"conformer": "4", "shape": "H9-O1-N2-C3 -179°; N2-C3-C4-C5 -104°; C3-C4-C5-C6 50°", "delta_e_kcal_per_mol": 1.43}

O/N=C/C[C@H]1CO1:

{"conformer": "1", "shape": "H8-O1-N2-C3 180°; N2-C3-C4-C5 -119°; C3-C4-C5-C6 -142°", "delta_e_kcal_per_mol": 0.00}
{"conformer": "2", "shape": "H8-O1-N2-C3 -180°; N2-C3-C4-C5 119°; C3-C4-C5-C6 -28°", "delta_e_kcal_per_mol": 0.09}
{"conformer": "3", "shape": "H8-O1-N2-C3 -179°; N2-C3-C4-C5 114°; C3-C4-C5-C6 90°", "delta_e_kcal_per_mol": 0.39}
{"conformer": "4", "shape": "H8-O1-N2-C3 180°; N2-C3-C4-C5 -2°; C3-C4-C5-C6 96°", "delta_e_kcal_per_mol": 0.50}
{"conformer": "5", "shape": "H8-O1-N2-C3 -180°; N2-C3-C4-C5 -115°; C3-C4-C5-C6 95°", "delta_e_kcal_per_mol": 0.64}

O/N=C\C[C@H]1CO1:

{"conformer": "1", "shape": "H8-O1-N2-C3 177°; N2-C3-C4-C5 91°; C3-C4-C5-C6 -26°", "delta_e_kcal_per_mol": 0.00}
{"conformer": "2", "shape": "H8-O1-N2-C3 -179°; N2-C3-C4-C5 -82°; C3-C4-C5-C6 -146°", "delta_e_kcal_per_mol": 0.18}
{"conformer": "3", "shape": "H8-O1-N2-C3 179°; N2-C3-C4-C5 -160°; C3-C4-C5-C6 -138°", "delta_e_kcal_per_mol": 0.19}
{"conformer": "4", "shape": "H8-O1-N2-C3 -179°; N2-C3-C4-C5 153°; C3-C4-C5-C6 -31°", "delta_e_kcal_per_mol": 0.22}
{"conformer": "5", "shape": "H8-O1-N2-C3 178°; N2-C3-C4-C5 80°; C3-C4-C5-C6 94°", "delta_e_kcal_per_mol": 0.38}